Computed positions (Å), a relaxed molecule. Atoms in the order of the SMILES, hydrogens last

Positions:
C1 -2.258 -1.720 2.572
C2 -1.963 -0.997 1.485
C3 -2.959 -0.834 0.372
C4 -0.639 -0.352 1.323
C5 0.119 0.033 2.432
C6 1.368 0.612 2.259
C7 1.874 0.825 0.986
C8 1.118 0.464 -0.130
N9 1.683 0.714 -1.394
C10 1.127 0.544 -2.634
C11 2.012 1.000 -3.771
O12 0.015 0.093 -2.826
C13 -0.137 -0.118 0.038
H14 -3.232 -2.177 2.683
H15 -1.538 -1.890 3.359
H16 -3.921 -1.255 0.658
H17 -2.626 -1.340 -0.534
H18 -3.095 0.218 0.119
H19 -0.281 -0.097 3.428
H20 1.948 0.912 3.120
H21 2.847 1.283 0.855
H22 2.608 1.106 -1.377
H23 3.071 0.974 -3.523
H24 1.740 2.023 -4.034
H25 1.822 0.367 -4.630
H26 -0.702 -0.390 -0.835

Bonds of each atom but hydrogen, with their lengths:
C1: C2 1.338, H14 1.082, H15 1.080
C2: C1 1.338, C3 1.502, C4 1.482
C3: C2 1.502, H16 1.088, H17 1.090, H18 1.091
C4: C2 1.482, C5 1.397, C13 1.399
C5: C4 1.397, C6 1.388, H19 1.081
C6: C5 1.388, C7 1.386, H20 1.081
C7: C6 1.386, C8 1.395, H21 1.083
C8: C7 1.395, N9 1.407, C13 1.394
N9: C8 1.407, C10 1.370, H22 1.005
C10: N9 1.370, C11 1.511, O12 1.215
C11: C10 1.511, H23 1.088, H24 1.091, H25 1.084
O12: C10 1.215
C13: C4 1.399, C8 1.394, H26 1.075

Double bonds: C1=C2, C10=O12
Aromatic bonds: C4:C5, C4:C13, C5:C6, C6:C7, C7:C8, C8:C13

SMILES: C=C(C)c1cccc(NC(C)=O)c1